# Conformers, calculated (isolated molecules, atoms numbered as in the SMILES, hydrogens last, ±0.1 kcal/mol)

## CCO[C@@H]1CS[C@@]2(C(C)C)CNC[C@H](Br)[C@H]12

| conformer | shape | ΔE (kcal/mol) |
| --- | --- | --- |
| 1 | C1-C2-O3-C4 -179°; C2-O3-C4-C5 -144°; S6-C7-C8-C9 68°; S6 on C7 equatorial; C8 on C7 axial; Br15 on C14 axial; C4 on C16 equatorial | 0.00 |
| 2 | C1-C2-O3-C4 -179°; C2-O3-C4-C5 -75°; S6-C7-C8-C9 68°; S6 on C7 equatorial; C8 on C7 axial; Br15 on C14 axial; C4 on C16 equatorial | 0.01 |
| 3 | C1-C2-O3-C4 -179°; C2-O3-C4-C5 -75°; S6-C7-C8-C9 -55°; S6 on C7 equatorial; C8 on C7 axial; Br15 on C14 axial; C4 on C16 equatorial | 1.37 |
| 4 | C1-C2-O3-C4 -82°; C2-O3-C4-C5 -76°; S6-C7-C8-C9 67°; S6 on C7 equatorial; C8 on C7 axial; Br15 on C14 axial; C4 on C16 equatorial | 1.50 |
| 5 | C1-C2-O3-C4 71°; C2-O3-C4-C5 -102°; S6-C7-C8-C9 -55°; S6 on C7 equatorial; C8 on C7 axial; Br15 on C14 axial; C4 on C16 equatorial | 2.96 |

## CCO[C@@H]1CSC[C@H](OC)C[C@@H]1CSc1ccccc1

| conformer | shape | ΔE (kcal/mol) |
| --- | --- | --- |
| 1 | C1-C2-O3-C4 -177°; C2-O3-C4-C5 -68°; C7-C8-O9-C10 80°; C11-C12-C13-S14 171°; C12-C13-S14-C15 -58° | 0.00 |
| 2 | C1-C2-O3-C4 -178°; C2-O3-C4-C5 -68°; C7-C8-O9-C10 79°; C11-C12-C13-S14 165°; C12-C13-S14-C15 -63° | 0.02 |
| 3 | C1-C2-O3-C4 -179°; C2-O3-C4-C5 -67°; C7-C8-O9-C10 161°; C11-C12-C13-S14 61°; C12-C13-S14-C15 56° | 1.05 |
| 4 | C1-C2-O3-C4 -179°; C2-O3-C4-C5 -67°; C7-C8-O9-C10 80°; C11-C12-C13-S14 66°; C12-C13-S14-C15 60° | 1.08 |
| 5 | C1-C2-O3-C4 174°; C2-O3-C4-C5 -156°; C7-C8-O9-C10 167°; C11-C12-C13-S14 67°; C12-C13-S14-C15 60° | 1.79 |

## CCO[C@@H]1CSC[C@H](OC)C[C@H]1CSc1ccccc1

| conformer | shape | ΔE (kcal/mol) |
| --- | --- | --- |
| 1 | C1-C2-O3-C4 175°; C2-O3-C4-C5 50°; C7-C8-O9-C10 160°; C11-C12-C13-S14 -68°; C12-C13-S14-C15 -64° | 0.00 |
| 2 | C1-C2-O3-C4 177°; C2-O3-C4-C5 61°; C7-C8-O9-C10 153°; C11-C12-C13-S14 -73°; C12-C13-S14-C15 174° | 1.69 |
| 3 | C1-C2-O3-C4 -83°; C2-O3-C4-C5 -91°; C7-C8-O9-C10 152°; C11-C12-C13-S14 -163°; C12-C13-S14-C15 62° | 1.82 |
| 4 | C1-C2-O3-C4 179°; C2-O3-C4-C5 -150°; C7-C8-O9-C10 79°; C11-C12-C13-S14 -171°; C12-C13-S14-C15 54° | 2.46 |
| 5 | C1-C2-O3-C4 174°; C2-O3-C4-C5 68°; C7-C8-O9-C10 73°; C11-C12-C13-S14 -164°; C12-C13-S14-C15 59° | 2.66 |

## CCO[C@@H]1CSC[C@@](SC)([Si](C)(C)C)C1

| conformer | shape | ΔE (kcal/mol) |
| --- | --- | --- |
| 1 | C1-C2-O3-C4 173°; C2-O3-C4-C5 -168°; C7-C8-S9-C10 -35°; C7-C8-Si11-C12 70°; O3 on C4 axial; S9 on C8 axial; Si11 on C8 equatorial | 0.00 |
| 2 | C1-C2-O3-C4 -172°; C2-O3-C4-C5 -61°; C7-C8-S9-C10 -55°; C7-C8-Si11-C12 84° | 0.23 |
| 3 | C1-C2-O3-C4 -169°; C2-O3-C4-C5 -58°; C7-C8-S9-C10 -157°; C7-C8-Si11-C12 -171°; O3 on C4 axial; S9 on C8 axial; Si11 on C8 equatorial | 0.42 |
| 4 | C1-C2-O3-C4 171°; C2-O3-C4-C5 -168°; C7-C8-S9-C10 39°; C7-C8-Si11-C12 -69° | 1.12 |
| 5 | C1-C2-O3-C4 -172°; C2-O3-C4-C5 -69°; C7-C8-S9-C10 -55°; C7-C8-Si11-C12 -48° | 1.67 |

## CCO[C@@H]1CSC[C@](SC)([Si](C)(C)C)C1

| conformer | shape | ΔE (kcal/mol) |
| --- | --- | --- |
| 1 | C1-C2-O3-C4 -180°; C2-O3-C4-C5 -83°; C7-C8-S9-C10 -32°; C7-C8-Si11-C12 -172°; O3 on C4 equatorial; S9 on C8 axial; Si11 on C8 equatorial | 0.00 |
| 2 | C1-C2-O3-C4 -178°; C2-O3-C4-C5 -152°; C7-C8-S9-C10 -32°; C7-C8-Si11-C12 68°; O3 on C4 equatorial; S9 on C8 axial; Si11 on C8 equatorial | 0.28 |
| 3 | C1-C2-O3-C4 -82°; C2-O3-C4-C5 -90°; C7-C8-S9-C10 -32°; C7-C8-Si11-C12 -53°; O3 on C4 equatorial; S9 on C8 axial; Si11 on C8 equatorial | 0.74 |
| 4 | C1-C2-O3-C4 82°; C2-O3-C4-C5 -148°; C7-C8-S9-C10 -32°; C7-C8-Si11-C12 -172°; O3 on C4 equatorial; S9 on C8 axial; Si11 on C8 equatorial | 1.01 |
| 5 | C1-C2-O3-C4 -176°; C2-O3-C4-C5 -78°; C7-C8-S9-C10 158°; C7-C8-Si11-C12 171°; O3 on C4 equatorial; S9 on C8 axial; Si11 on C8 equatorial | 1.07 |

## CCO[C@@H]1CSC[C@@H](SC)C1

| conformer | shape | ΔE (kcal/mol) |
| --- | --- | --- |
| 1 | C1-C2-O3-C4 -179°; C2-O3-C4-C5 -153°; C7-C8-S9-C10 -154°; O3 on C4 equatorial; S9 on C8 axial | 0.00 |
| 2 | C1-C2-O3-C4 179°; C2-O3-C4-C5 -83°; C7-C8-S9-C10 -64°; O3 on C4 equatorial; S9 on C8 axial | 0.12 |
| 3 | C1-C2-O3-C4 -84°; C2-O3-C4-C5 -88°; C7-C8-S9-C10 -63°; O3 on C4 equatorial; S9 on C8 axial | 0.94 |
| 4 | C1-C2-O3-C4 -177°; C2-O3-C4-C5 -155°; C7-C8-S9-C10 -162° | 2.96 |